Electron affinities of radicals, calculated (gas phase, 298.15 K, ±0.5 kcal/mol)

radical: anion, electron affinity (kcal/mol)
- [NH]Cc1ncon1: [NH-]Cc1ncon1, 27.9
- [NH]Cc1nccc2n[nH]cc12: [NH-]Cc1nccc2n[nH]cc12, 29.3
- [NH]Cc1nncs1: [NH-]Cc1nncs1, 36.5
- [NH]Cc1nnc(CSc2ccccc2)s1: [NH-]Cc1nnc(CSc2ccccc2)s1, 38.6
- [NH]Cc1ncnn1CN: [NH-]Cc1ncnn1CN, 41.4
- NCc1nccnc1[O]: NCc1nccnc1[O-], 70.8
- NCc1nccc2c1=C[N]N=2: NCc1nccc2n[n-]cc12, 75.1